## Deprotonation enthalpies of NCC(O)CC(N)=O (computed, gas phase, 298.15 K, ±0.5 kcal/mol)

{"ion_formed": "[NH-]C(=O)CC(O)CN", "atom": "N", "deprotonation_enthalpy_kcal_per_mol": 350.1}
{"ion_formed": "NCC([O-])CC(N)=O", "atom": "O", "deprotonation_enthalpy_kcal_per_mol": 352.0}
{"ion_formed": "NCC(O)[CH-]C(N)=O", "atom": "C", "deprotonation_enthalpy_kcal_per_mol": 363.0}